Proton affinities (calculated, gas phase, 298.15 K, ±0.5 kcal/mol):

O=C(CCl)OCO

| ion formed | atom | proton affinity (kcal/mol) |
| --- | --- | --- |
| OCOC(=[OH+])CCl | O | 193.1 |

Oc1ccnc(Br)n1

| ion formed | atom | proton affinity (kcal/mol) |
| --- | --- | --- |
| Oc1cc[nH+]c(Br)n1 | N | 213.4 |
| Oc1ccnc(Br)[nH+]1 | N | 205.3 |
| [OH2+]c1ccnc(Br)n1 | O | 162.1 |

O=CCNCCO

| ion formed | atom | proton affinity (kcal/mol) |
| --- | --- | --- |
| O=CC[NH2+]CCO | N | 225.6 |
| O=CCNCC[OH2+] | O | 211.3 |

OB(O)c1ccnnn1

| ion formed | atom | proton affinity (kcal/mol) |
| --- | --- | --- |
| OB(O)c1ccnn[nH+]1 | N | 220.2 |
| OB(O)c1ccn[nH+]n1 | N | 218.7 |
| OB(O)c1cc[nH+]nn1 | N | 214.0 |

CC(=O)S(C)=O

| ion formed | atom | proton affinity (kcal/mol) |
| --- | --- | --- |
| CC(=O)S(C)=[OH+] | O | 207.7 |

O=C1OCCC1C1CC1

| ion formed | atom | proton affinity (kcal/mol) |
| --- | --- | --- |
| [OH+]=C1OCCC1C1CC1 | O | 205.0 |

CNC(=O)C(N)CC#N

| ion formed | atom | proton affinity (kcal/mol) |
| --- | --- | --- |
| CNC(=[OH+])C(N)CC#N | O | 214.0 |
| CNC(=O)C([NH3+])CC#N | N | 212.3 |

C=NC(=O)CCO

| ion formed | atom | proton affinity (kcal/mol) |
| --- | --- | --- |
| C=[NH+]C(=O)CCO | N | 214.1 |
| C=NC(=[OH+])CCO | O | 209.1 |

O=C(OCBr)C(O)O

| ion formed | atom | proton affinity (kcal/mol) |
| --- | --- | --- |
| OC(O)C(=[OH+])OCBr | O | 190.7 |
| O=C(OCBr)C(O)[OH2+] | O | 183.6 |
| O=C([OH+]CBr)C(O)O | O | 171.8 |

[SiH3]OCCCl

| ion formed | atom | proton affinity (kcal/mol) |
| --- | --- | --- |
| [SiH3][OH+]CCCl | O | 189.9 |

NC(=O)c1nn[nH]n1

| ion formed | atom | proton affinity (kcal/mol) |
| --- | --- | --- |
| NC(=[OH+])c1nn[nH]n1 | O | 204.6 |
| NC(=O)c1n[nH]n[nH+]1 | N | 201.8 |
| NC(=O)c1nn[nH][nH+]1 | N | 187.6 |
| NC(=O)c1n[nH][nH+]n1 | N | 180.4 |